Reaction thermochemistry (calculated, gas phase, 298.15 K, ±0.7 kcal/mol):

reaction	type	ΔH (kcal/mol)
CC(C)c1coc(Br)n1 + methane, C → propane, CCC + Cc1coc(Br)n1	exchange of groups with methane	4.2
CC(C)c1coc(C(C)C)n1 + chlorine, ClCl → CC(C)c1coc(C(C)CCl)n1 + hydrogen chloride, Cl	chlorination of a saturated carbon	-28.2